Conformers (calculated, isolated molecules, atoms numbered as in the SMILES, hydrogens last, from a machine-learned potential, ±0.4 kJ/mol)

CC(=O)[C@]1(C(F)F)[C@H](C)C[C@H](OC(F)(F)F)N[C@@H]2CCC[C@H]21:

conformer: shape, relative energy (kJ/mol)
1: C1-C2-C4-C5 -174°; C2-C4-C5-F6 -77°; C10-C11-O12-C13 111°; C11-O12-C13-F14 -60°, 0.00
2: C1-C2-C4-C5 58°; C2-C4-C5-F6 -83°; C10-C11-O12-C13 141°; C11-O12-C13-F14 52°, 0.54
3: C1-C2-C4-C5 10°; C2-C4-C5-F6 -71°; C10-C11-O12-C13 137°; C11-O12-C13-F14 -66°, 0.72
4: C1-C2-C4-C5 8°; C2-C4-C5-F6 -65°; C10-C11-O12-C13 145°; C11-O12-C13-F14 -65°, 0.92
5: C1-C2-C4-C5 -164°; C2-C4-C5-F6 -179°; C10-C11-O12-C13 144°; C11-O12-C13-F14 174°, 3.31

CC(=O)[C@]1(C(F)F)[C@H]2CCC[C@@H]2N[C@@H](OC(F)(F)F)C[C@H]1C:

1: C1-C2-C4-C5 178°; C2-C4-C5-F6 80°; N13-C14-O15-C16 -91°; C14-O15-C16-F17 54°, 0.00
2: C1-C2-C4-C5 -169°; C2-C4-C5-F6 76°; N13-C14-O15-C16 -90°; C14-O15-C16-F17 55°, 0.74
3: C1-C2-C4-C5 -24°; C2-C4-C5-F6 79°; N13-C14-O15-C16 -90°; C14-O15-C16-F17 -65°, 2.77
4: C1-C2-C4-C5 -8°; C2-C4-C5-F6 -165°; N13-C14-O15-C16 -91°; C14-O15-C16-F17 174°, 6.23
5: C1-C2-C4-C5 162°; C2-C4-C5-F6 -173°; N13-C14-O15-C16 -91°; C14-O15-C16-F17 175°, 7.14

CC(=O)[C@]1(C(F)F)[C@@H](C)C[C@H](OC(F)(F)F)N[C@@H]2CCC[C@@H]21:

1: C1-C2-C4-C5 -27°; C2-C4-C5-F6 -54°; C10-C11-O12-C13 141°; C11-O12-C13-F14 55°, 0.00
2: C1-C2-C4-C5 -106°; C2-C4-C5-F6 173°; C10-C11-O12-C13 138°; C11-O12-C13-F14 177°, 0.88
3: C1-C2-C4-C5 -45°; C2-C4-C5-F6 -177°; C10-C11-O12-C13 146°; C11-O12-C13-F14 52°, 7.37
4: C1-C2-C4-C5 -32°; C2-C4-C5-F6 -61°; C10-C11-O12-C13 140°; C11-O12-C13-F14 56°, 12.56
5: C1-C2-C4-C5 -77°; C2-C4-C5-F6 -67°; C10-C11-O12-C13 145°; C11-O12-C13-F14 -67°, 14.03

N#C[C@H]1CC[C@H](Cc2ccccc2)C1:

1: C5-C6-C7-C8 64°; C6-C7-C8-C9 78°, 0.00
2: C5-C6-C7-C8 65°; C6-C7-C8-C9 -96°, 0.04
3: C5-C6-C7-C8 -180°; C6-C7-C8-C9 -75°, 0.32
4: C5-C6-C7-C8 -63°; C6-C7-C8-C9 -88°, 1.46
5: C5-C6-C7-C8 -60°; C6-C7-C8-C9 -91°, 1.54

NC#CCB(O)O:

1: C3-C4-B5-O6 7°; C4-B5-O6-H12 -1°; C4-B5-O7-H13 -179°, 0.00
2: C3-C4-B5-O6 176°; C4-B5-O6-H12 179°; C4-B5-O7-H13 -180°, 26.59
3: C3-C4-B5-O6 -80°; C4-B5-O6-H12 177°; C4-B5-O7-H13 -177°, 27.72

CC(C)[C@H]1CCC[C@H](C(C)(C)C)N1:

1: C1-C2-C4-C5 64°; C7-C8-C9-C10 -61°; C2 on C4 axial; C9 on C8 equatorial, 0.00
2: C1-C2-C4-C5 178°; C7-C8-C9-C10 -46°; C2 on C4 equatorial; C9 on C8 axial, 14.10
3: C1-C2-C4-C5 -61°; C7-C8-C9-C10 -168°; C2 on C4 equatorial; C9 on C8 axial, 15.15
4: C1-C2-C4-C5 180°; C7-C8-C9-C10 64°; C2 on C4 axial; C9 on C8 equatorial, 15.61
5: C1-C2-C4-C5 -51°; C7-C8-C9-C10 179°; C2 on C4 axial; C9 on C8 equatorial, 17.05